Enthalpies of isomers (computed, gas phase, 298.15 K)

**C13H21NO2 (±0.3 kcal/mol)**

isomer,enthalpy above the lowest of these (kcal/mol)
C[C@@H](C[C@H](C)[C@H]1CCCCO1)c1cocn1,1.9
C[C@@H](C[C@H](C)[C@@H]1CCCCO1)c1cocn1,1.0
C[C@H](C[C@H](C)[C@@H]1CCCCO1)c1cocn1,0.3
C[C@H](C[C@H](C)[C@H]1CCCCO1)c1cocn1,0.0

**C12H21N (±0.6 kcal/mol)**

isomer,enthalpy above the lowest of these (kcal/mol)
C1CC[C@@H]2[C@H](C1)C[C@H]2CNC1CC1,46.6
C1CC[C@@H]2[C@@H](C1)CCN[C@@H]1CC[C@@H]21,21.0
C1CC[C@@H]2[C@@H](C1)C[C@H]1NCCC[C@@H]21,0.0

**C9H12N2O2 (±0.2 kcal/mol)**

isomer,enthalpy above the lowest of these (kcal/mol)
C=C[C@@H](CC(=O)O)N/C=C/CC#N,0.3
C=C[C@@H](CC(=O)O)N/C=C\CC#N,0.0

**C15H19ClFNO4S (±0.3 kcal/mol)**

isomer,enthalpy above the lowest of these (kcal/mol)
C/C(=C/c1coc(C(=O)F)c1Cl)[C@@H]1CCCC[C@@H]1CS(N)(=O)=O,4.0
C/C(=C\c1coc(C(=O)F)c1Cl)[C@@H]1CCCC[C@@H]1CS(N)(=O)=O,1.3
C/C(=C/c1coc(C(=O)F)c1Cl)[C@@H]1CCCC[C@H]1CS(N)(=O)=O,0.2
C/C(=C\c1coc(C(=O)F)c1Cl)[C@@H]1CCCC[C@H]1CS(N)(=O)=O,0.0

**C11H14N6O4S2 (±1 kcal/mol)**

isomer,enthalpy above the lowest of these (kcal/mol)
CN1CSC[C@@H](/C=C(\NS(=O)(=O)c2cnno2)c2nnco2)C1,113.5
CS(=O)(=O)c1[nH]cnc1NC(=O)c1nc(S)nc(N)c1CCO,0.0

**C8H7N5O3S2 (±0.8 kcal/mol)**

isomer,enthalpy above the lowest of these (kcal/mol)
CS(=O)(=O)c1ncc(/C(S)=N/O)c2nnncc12,71.4
COc1ccsc1S(=O)(=O)N(C#N)c1c[nH]nn1,50.0
O=S(=O)(N/C(=N\O)c1ccsn1)c1ccncn1,31.1
C=C/C(=C(\C#N)c1nsc(C(N)=O)n1)S(N)(=O)=O,0.0

**C10H19N3 (±0.2 kcal/mol)**

isomer,enthalpy above the lowest of these (kcal/mol)
C=C[C@@H]1C[C@H]2NCCCNC[C@H]2N1,1.2
C=C[C@@H]1C[C@@H]2NCCCNC[C@H]2N1,0.6
C=C[C@@H]1C[C@H]2NCCCNC[C@@H]2N1,0.5
C=C[C@@H]1C[C@@H]2NCCCNC[C@@H]2N1,0.0

**C5H12N2O (±0.4 kcal/mol)**

isomer,enthalpy above the lowest of these (kcal/mol)
NC/C=C/OCCN,42.3
N[C@@H]1CCN(CO)C1,26.8
CCCNC(=O)NC,0.0